## Calculated effects of one substituent (isolated molecules, 298.15 K, from a machine-learned potential, ±2 kJ/mol)

### Bond dissociation enthalpy

substituent	molecule	product	bond dissociation enthalpy (kJ/mol)
acetyl	CC(=O)c1cccc(C(C)=O)c1	CC(=O)c1[c]ccc(C(C)=O)c1 + [H]	469
tert-butyl	CC(=O)c1cccc(C(C)(C)C)c1	CC(=O)c1[c]ccc(C(C)(C)C)c1 + [H]	469
phenyl	CC(=O)c1cccc(-c2ccccc2)c1	CC(=O)c1[c]ccc(-c2ccccc2)c1 + [H]	469
formyl	CC(=O)c1cccc(C=O)c1	CC(=O)c1[c]ccc(C=O)c1 + [H]	470
mercapto	CC(=O)c1cccc(S)c1	CC(=O)c1[c]ccc(S)c1 + [H]	471
acetoxy	CC(=O)Oc1cccc(C(C)=O)c1	CC(=O)Oc1cc[c]c(C(C)=O)c1 + [H]	471
bromo	CC(=O)c1cccc(Br)c1	CC(=O)c1[c]ccc(Br)c1 + [H]	471
chloro	CC(=O)c1cccc(Cl)c1	CC(=O)c1[c]ccc(Cl)c1 + [H]	471
fluoro	CC(=O)c1cccc(F)c1	CC(=O)c1[c]ccc(F)c1 + [H]	472
methylsulfonyl	CC(=O)c1cccc(S(C)(=O)=O)c1	CC(=O)c1[c]ccc(S(C)(=O)=O)c1 + [H]	472
hydroxy	CC(=O)c1cccc(O)c1	CC(=O)c1[c]ccc(O)c1 + [H]	473
dimethylamino	CC(=O)c1cccc(N(C)C)c1	CC(=O)c1[c]ccc(N(C)C)c1 + [H]	473

substituent	molecule	product	bond dissociation enthalpy (kJ/mol)
phenyl	ClC1CCN(c2ccccc2)CC1	ClC1C[CH]N(c2ccccc2)CC1 + [H]	378
isopropyl	CC(C)N1CCC(Cl)CC1	CC(C)N1[CH]CC(Cl)CC1 + [H]	384
dimethylamino	CN(C)N1CCC(Cl)CC1	CN(C)N1[CH]CC(Cl)CC1 + [H]	386
amino	NN1CCC(Cl)CC1	NN1[CH]CC(Cl)CC1 + [H]	388
methylthio	CSN1CCC(Cl)CC1	CSN1[CH]CC(Cl)CC1 + [H]	389
hydroxymethyl	OCN1CCC(Cl)CC1	OCN1[CH]CC(Cl)CC1 + [H]	390
acetyl	CC(=O)N1CCC(Cl)CC1	CC(=O)N1[CH]CC(Cl)CC1 + [H]	393
formyl	O=CN1CCC(Cl)CC1	O=CN1[CH]CC(Cl)CC1 + [H]	394
nitro	O=[N+]([O-])N1CCC(Cl)CC1	O=[N+]([O-])N1[CH]CC(Cl)CC1 + [H]	395
vinyl	C=CN1CCC(Cl)CC1	C=CN1[CH]CC(Cl)CC1 + [H]	396
acetoxy	CC(=O)ON1CCC(Cl)CC1	CC(=O)ON1[CH]CC(Cl)CC1 + [H]	396
fluoro	FN1CCC(Cl)CC1	FN1[CH]CC(Cl)CC1 + [H]	406

### Deprotonation enthalpy

substituent	molecule	product	deprotonation enthalpy (kJ/mol)
nitro	NC(=O)N1CCC([N+](=O)[O-])C1	NC(=O)N1CC[C-]([N+](=O)[O-])C1	1447
formyl	NC(=O)N1CCC(C=O)C1	NC(=O)N1CC[C-](C=O)C1	1480
acetyl	CC(=O)C1CCN(C(N)=O)C1	CC(=O)[C-]1CCN(C(N)=O)C1	1493
carboxy	NC(=O)N1CCC(C(=O)O)C1	NC(=O)N1CC[C-](C(=O)O)C1	1498
methylsulfonyl	CS(=O)(=O)C1CCN(C(N)=O)C1	CS(=O)(=O)[C-]1CCN(C(N)=O)C1	1502
methoxycarbonyl	COC(=O)C1CCN(C(N)=O)C1	COC(=O)[C-]1CCN(C(N)=O)C1	1511
cyano	N#CC1CCN(C(N)=O)C1	N#C[C-]1CCN(C(N)=O)C1	1521
carbamoyl	NC(=O)C1CCN(C(N)=O)C1	NC(=O)[C-]1CCN(C(N)=O)C1	1530